Calculated binding of pairs of molecules (isolated molecules, best geometry found, against the relaxed molecules far apart, ±0.4 kJ/mol)

pair: binding energy (kJ/mol)
- CS(C)(=O)=O with c1ccc2ccccc2c1: 23.9
- C=CC/C=C/S with Nc1ccccc1: 24.0
- CO[SiH2]C(F)F with OC=O: 42.5

17
CO[SiH2]C(F)F and OC=O, binding energy 42.5 kJ/mol
C 0.7518 0.3592 1.9761
O 0.0150 0.7081 0.8005
Si 0.7708 0.9535 -0.6453
C 1.3395 -0.6939 -1.4131
F 2.0691 -1.3852 -0.4694
F 2.1912 -0.4222 -2.4532
H 0.0896 0.4791 2.8283
H 1.0938 -0.6720 1.9179
H 1.6111 1.0184 2.0939
H 2.0071 1.7170 -0.3936
H -0.1572 1.6616 -1.5286
H 0.5637 -1.3605 -1.7803
O -2.5842 -0.0799 0.6936
C -2.6663 -0.6799 -0.4834
O -1.7682 -0.7632 -1.2849
H -1.6638 0.2574 0.7870
H -3.6629 -1.0974 -0.6455